## Enthalpies of isomers of C10H14O5S (computed, isolated molecules, 298.15 K, from a machine-learned potential, ±3 kJ/mol)

isomer,relative enthalpy (kJ/mol)
O=C[C@@]1(OC(=O)[C@H]2CCOC2)CCSCO1,27
C[C@@H](CS(C)(=O)=O)OC(=O)Cc1ccco1,0
CS(=O)(=O)[C@@H](O)[C@H](O)COc1ccccc1,19